Computed isomers (isolated molecules, 298.15 K, machine-learned potential, ±1 kJ/mol)

**C7H14NPS**

isomer: relative enthalpy (kJ/mol)
- CP(C)[C@H]1C[C@@H]2SCN[C@H]12: 0.0
- CP(C)[C@H]1C[C@H]2SCN[C@H]21: 1.6
- CP(C)[C@H]1C[C@H]2SCN[C@@H]21: 93.9
- CP(C)[C@H]1C[C@@H]2SCN[C@@H]12: 95.1

**C12H14N2O2**

- C=C[C@H](NC(C)=O)O/C=C\c1ccncc1: 0.0
- C=C[C@H](NC(C)=O)O/C=C/c1ccncc1: 1.8

**C9H14F3N3O4**

- CN(C)[C@H](NO)C(=O)[C@@]1(N)C[C@@H]1C(=O)OC(F)(F)F: 0.0
- CN(C)[C@H](NO)C(=O)[C@]1(N)C[C@H]1C(=O)OC(F)(F)F: 6.4
- CN(C)[C@H](NO)C(=O)[C@@]1(N)C[C@H]1C(=O)OC(F)(F)F: 14.1
- CN(C)[C@H](NO)C(=O)[C@]1(N)C[C@@H]1C(=O)OC(F)(F)F: 19.3

**C11H12OS**

- O=C(/C=C/CS)Cc1ccccc1: 0.0
- O=C(/C=C\CS)Cc1ccccc1: 4.5